Conformers of C=CCC[C@@H](Br)S(C)(=O)=O (calculated, gas phase, atoms numbered as in the SMILES, hydrogens last, from a machine-learned potential, ±0.1 kcal/mol)

conformer,shape,energy above the lowest (kcal/mol)
1,C1-C2-C3-C4 -115°; C2-C3-C4-C5 61°; C3-C4-C5-Br6 66°; C4-C5-S7-C8 -179°,0.00
2,C1-C2-C3-C4 -115°; C2-C3-C4-C5 61°; C3-C4-C5-Br6 67°; C4-C5-S7-C8 -65°,0.73
3,C1-C2-C3-C4 113°; C2-C3-C4-C5 -61°; C3-C4-C5-Br6 166°; C4-C5-S7-C8 -172°,1.13
4,C1-C2-C3-C4 121°; C2-C3-C4-C5 178°; C3-C4-C5-Br6 68°; C4-C5-S7-C8 -178°,1.32
5,C1-C2-C3-C4 108°; C2-C3-C4-C5 55°; C3-C4-C5-Br6 60°; C4-C5-S7-C8 -180°,1.38